Reaction enthalpies from bond strengths, computed (gas phase, 298.15 K, bond dissociation enthalpies in kcal/mol, machine-learned potential, ±0.6 kcal/mol)

CC(=O)NCNC(=O)NCC(F)(F)F + OO → CC(=O)NCNC(=O)NCO + OC(F)(F)F; broken C-C in CC(=O)NCNC(=O)NCC(F)(F)F 93.5, O-O in OO 50.1; formed C-O in CC(=O)NCNC(=O)NCO 94.3, C-O in OC(F)(F)F 114.6; ΔH 143.6 - 208.9 = -65.3 kcal/mol

NCc1cc(Cl)nc(C=O)n1 + ClCl → NCc1nc(C=O)nc(Cl)c1Cl + Cl; broken C-H in NCc1cc(Cl)nc(C=O)n1 116.2, Cl-Cl in ClCl 57.8; formed C-Cl in NCc1nc(C=O)nc(Cl)c1Cl 96.8, H-Cl in Cl 103.0; ΔH 174.0 - 199.8 = -25.8 kcal/mol